Calculated conformers (gas phase, atoms numbered as in the SMILES, hydrogens last, from a machine-learned potential, ±0.4 kJ/mol):

C=CN(C(=O)CB(O)O)[C@@]1(NC)OCSC[C@@H]1/C=N\O

| conformer | shape | relative energy (kJ/mol) |
| --- | --- | --- |
| 1 | C1-C2-N3-C4 -81°; C2-N3-C4-O5 162°; N3-C4-C6-B7 -149°; C4-C6-B7-O8 -19°; C6-B7-O8-H26 2°; N3 on C10 equatorial; N11 on C10 axial; C18 on C17 equatorial; hydrogen bond O8-H···O5 1.84 Å; hydrogen bond N11-H···O5 1.99 Å | 0.0 |
| 2 | C1-C2-N3-C4 109°; C2-N3-C4-O5 -178°; N3-C4-C6-B7 -157°; C4-C6-B7-O8 166°; C6-B7-O8-H26 -2°; N3 on C10 axial; N11 on C10 equatorial; C18 on C17 axial; hydrogen bond O9-H···O5 1.83 Å; hydrogen bond N11-H···O5 2.16 Å | 15.6 |
| 3 | C1-C2-N3-C4 81°; C2-N3-C4-O5 -156°; N3-C4-C6-B7 145°; C4-C6-B7-O8 22°; C6-B7-O8-H26 -2°; hydrogen bond O8-H···O5 1.84 Å | 38.3 |

C=CN(C(=O)CB(O)O)[C@@]1(NC)OCSC[C@H]1/C=N/O

| conformer | shape | relative energy (kJ/mol) |
| --- | --- | --- |
| 1 | C1-C2-N3-C4 62°; C2-N3-C4-O5 -168°; N3-C4-C6-B7 143°; C4-C6-B7-O8 23°; C6-B7-O8-H26 -2°; hydrogen bond O8-H···O5 1.84 Å; hydrogen bond N11-H···O5 2.17 Å | 0.0 |
| 2 | C1-C2-N3-C4 51°; C2-N3-C4-O5 -168°; N3-C4-C6-B7 139°; C4-C6-B7-O8 -159°; C6-B7-O8-H26 2°; N3 on C10 equatorial; N11 on C10 axial; C18 on C17 axial; hydrogen bond O9-H···O5 1.85 Å; hydrogen bond N11-H···O5 2.14 Å | 3.6 |
| 3 | C1-C2-N3-C4 99°; C2-N3-C4-O5 -172°; N3-C4-C6-B7 76°; C4-C6-B7-O8 -5°; C6-B7-O8-H26 4°; N3 on C10 equatorial; N11 on C10 axial; C18 on C17 axial; hydrogen bond O8-H···O13 2.00 Å; hydrogen bond N11-H···O5 1.99 Å | 22.9 |
| 4 | C1-C2-N3-C4 45°; C2-N3-C4-O5 -155°; N3-C4-C6-B7 129°; C4-C6-B7-O8 19°; C6-B7-O8-H26 4°; N3 on C10 equatorial; N11 on C10 axial; C18 on C17 axial; hydrogen bond O8-H···O5 1.89 Å; hydrogen bond O20-H···O8 2.06 Å | 34.4 |
| 5 | C1-C2-N3-C4 -58°; C2-N3-C4-O5 167°; N3-C4-C6-B7 -145°; C4-C6-B7-O8 -112°; C6-B7-O8-H26 179°; N3 on C10 equatorial; N11 on C10 axial; C18 on C17 axial; hydrogen bond N11-H···O5 1.96 Å | 40.6 |

C=CN(C(=O)CB(O)O)[C@@]1(NC)OCSC[C@H]1/C=N\O

| conformer | shape | relative energy (kJ/mol) |
| --- | --- | --- |
| 1 | C1-C2-N3-C4 -132°; C2-N3-C4-O5 -171°; N3-C4-C6-B7 -86°; C4-C6-B7-O8 161°; C6-B7-O8-H26 177°; hydrogen bond O9-H···N19 2.05 Å; hydrogen bond N11-H···O5 2.20 Å | 0.0 |
| 2 | C1-C2-N3-C4 -39°; C2-N3-C4-O5 -15°; N3-C4-C6-B7 -135°; C4-C6-B7-O8 156°; C6-B7-O8-H26 177°; N3 on C10 axial; N11 on C10 equatorial; C18 on C17 equatorial; hydrogen bond O9-H···O5 1.87 Å | 20.3 |
| 3 | C1-C2-N3-C4 110°; C2-N3-C4-O5 0°; N3-C4-C6-B7 -113°; C4-C6-B7-O8 15°; C6-B7-O8-H26 -177°; N3 on C10 axial; N11 on C10 equatorial; C18 on C17 equatorial | 39.3 |
| 4 | C1-C2-N3-C4 47°; C2-N3-C4-O5 -170°; N3-C4-C6-B7 136°; C4-C6-B7-O8 -68°; C6-B7-O8-H26 176° | 40.5 |

N#CCCC(=O)/C=C/B(O)O

| conformer | shape | relative energy (kJ/mol) |
| --- | --- | --- |
| 1 | C2-C3-C4-C5 179°; C3-C4-C5-O6 0°; C4-C5-C7-C8 0°; C7-C8-B9-O10 -180°; C8-B9-O10-H18 0° | 0.0 |
| 2 | C2-C3-C4-C5 -179°; C3-C4-C5-O6 0°; C4-C5-C7-C8 0°; C7-C8-B9-O10 180°; C8-B9-O10-H18 -180° | 0.0 |
| 3 | C2-C3-C4-C5 71°; C3-C4-C5-O6 10°; C4-C5-C7-C8 -1°; C7-C8-B9-O10 -2°; C8-B9-O10-H18 -1° | 3.4 |